Relaxed molecules, calculated positions (Å). Atoms in the order of the SMILES, hydrogens last

atom	x (Å)	y (Å)	z (Å)
C1	1.599	-0.427	-1.930
O2	1.472	-0.635	-0.518
N3	0.257	-1.276	-0.262
C4	-0.618	-0.641	0.577
S5	-1.865	-1.521	1.233
N6	-0.368	0.678	0.727
C7	-1.088	1.689	1.411
O8	-0.652	2.804	1.398
O9	-2.199	1.327	2.014
H10	2.549	0.082	-2.057
H11	1.612	-1.381	-2.453
H12	0.782	0.190	-2.299
H13	0.372	-2.263	-0.079
H14	0.494	1.017	0.326
H15	-2.349	0.356	1.911

Bonds of each atom but hydrogen, with their lengths:
C1: O2 1.433, H10 1.085, H11 1.088, H12 1.088
O2: C1 1.433, N3 1.397
N3: O2 1.397, C4 1.368, H13 1.010
C4: N3 1.368, S5 1.661, N6 1.351
S5: C4 1.661
N6: C4 1.351, C7 1.417, H14 1.009
C7: N6 1.417, O8 1.197, O9 1.315
O8: C7 1.197
O9: C7 1.315, H15 0.988

Double bonds: C4=S5, C7=O8

SMILES: CONC(=S)NC(=O)O

atom	x (Å)	y (Å)	z (Å)
O1	-2.117	0.637	-1.581
C2	-2.406	0.540	-0.415
O3	-3.554	1.036	0.083
C4	-1.604	-0.151	0.649
C5	-0.263	-0.719	0.187
C6	0.109	-1.902	1.083
C7	1.326	-2.648	0.556
C8	2.426	-1.692	0.218
C9	2.225	-0.382	0.082
C10	0.886	0.307	0.186
C11	0.800	1.344	-0.938
C12	-0.088	2.520	-0.652
O13	-0.659	2.752	0.385
O14	-0.153	3.351	-1.709
H15	-4.012	1.452	-0.658
H16	-2.240	-0.958	1.020
H17	-1.482	0.549	1.476
H18	-0.382	-1.090	-0.835
H19	-0.741	-2.582	1.161
H20	0.317	-1.533	2.092
H21	1.054	-3.230	-0.330
H22	1.678	-3.369	1.297
H23	3.427	-2.088	0.093
H24	3.073	0.259	-0.131
H25	0.853	0.855	1.135
H26	1.790	1.765	-1.134
H27	0.469	0.894	-1.874
H28	-0.729	4.080	-1.444

Bonds of each atom but hydrogen, with their lengths:
O1: C2 1.205
C2: O1 1.205, O3 1.346, C4 1.501
O3: C2 1.346, H15 0.965
C4: C2 1.501, C5 1.528, H16 1.092, H17 1.090
C5: C4 1.528, C6 1.530, C10 1.540, H18 1.094
C6: C5 1.530, C7 1.522, H19 1.091, H20 1.094
C7: C6 1.522, C8 1.496, H21 1.094, H22 1.092
C8: C7 1.496, C9 1.332, H23 1.084
C9: C8 1.332, C10 1.509, H24 1.084
C10: C5 1.540, C9 1.509, C11 1.532, H25 1.096
C11: C10 1.532, C12 1.501, H26 1.094, H27 1.090
C12: C11 1.501, O13 1.206, O14 1.346
O13: C12 1.206
O14: C12 1.346, H28 0.966

Double bonds: O1=C2, C8=C9, C12=O13

SMILES: O=C(O)C[C@@H]1CCC=C[C@H]1CC(=O)O